**Electron affinities of radicals, computed (gas phase, 298.15 K, ±0.03 eV)**

{"radical": "C[Si](C)(C)C1CCC=CC1[CH]C(=O)O", "anion": "C[Si](C)(C)C1CCC=CC1[CH-]C(=O)O", "electron_affinity_ev": 2.062}
{"radical": "C[Si](C)(C)C1CCC=CC1CC([O])=O", "anion": "C[Si](C)(C)C1CCC=CC1CC(=O)[O-]", "electron_affinity_ev": 3.567}